Enthalpies of isomers (calculated, isolated molecules, 298.15 K, ±1.2 kJ/mol)

C15H28N4O2:

isomer	enthalpy above the lowest of these (kJ/mol)
NN[C@H]1CN[C@]2(OC(=O)[C@@H]3CCCCNC3)CCC[C@@H]2C1	0
NN[C@H]1CN[C@]2(OC(=O)[C@H]3CCCCNC3)CCC[C@@H]2C1	4
NN[C@H]1CN[C@@]2(OC(=O)[C@H]3CCCCNC3)CCC[C@H]2C1	9
NN[C@H]1CN[C@@]2(OC(=O)[C@H]3CCCCNC3)CCC[C@@H]2C1	10

C3H8FNO2Si:

isomer	enthalpy above the lowest of these (kJ/mol)
CC(=O)N[SiH2]OCF	0
O=C(O)[C@H]([SiH3])NCF	219

C8H12O3:

isomer	enthalpy above the lowest of these (kJ/mol)
C=C[C@H](C)O/C=C/C(=O)OC	0
C=C[C@H](C)O/C=C\C(=O)OC	15

C10H11ClN2O2:

isomer	enthalpy above the lowest of these (kJ/mol)
Nc1ccc(/C=N/OC(=O)CCCl)cc1	0
Nc1ccc(/C=N\OC(=O)CCCl)cc1	7